**Tautomeric equilibria (calculated, gas phase, 298.15 K, from a machine-learned potential, ±1.9 kJ/mol)**

tautomer A,tautomer B,ΔH (A to B) (kJ/mol),ΔG (A to B) (kJ/mol)
N=C(O)c1cc(C(=O)O)on1,NC(=O)c1cc(C(=O)O)on1,-54,-56
C=Cc1cc[nH]c(=O)c1,C=Cc1ccnc(O)c1,-1,0
CC(O)=Nc1ccc(F)s1,CC(=O)Nc1ccc(F)s1,-40,-43
C=C(O)N=C1CC=C(F)S1,CC(=O)Nc1ccc(F)s1,-118,-121
CC(=O)N=C1CC=C(F)S1,CC(=O)Nc1ccc(F)s1,-41,-44
C=C(O)Nc1ccc(F)s1,CC(=O)Nc1ccc(F)s1,-100,-102